# Computed bond strengths (gas phase, 298.15 K, machine-learned potential, ±0.5 kcal/mol)

## CC(=O)OC1C=CC=CC=C1

| bond | radicals formed | bond dissociation enthalpy (kcal/mol) |
| --- | --- | --- |
| C-H | CC(=O)OC1[C]=CC=CC=C1 + hydrogen atom ([H]) | 111.2 |
| C-H | CC(=O)OC1C=C[C]=CC=C1 + hydrogen atom ([H]) | 108.4 |
| C-H | CC(=O)OC1C=[C]C=CC=C1 + hydrogen atom ([H]) | 107.8 |
| C-O | acetyl radical (C[C]=O) + [O]C1C=CC=CC=C1 | 100.2 |
| C-H | [CH2]C(=O)OC1C=CC=CC=C1 + hydrogen atom ([H]) | 98.5 |
| C-C | methyl radical ([CH3]) + O=[C]OC1C=CC=CC=C1 | 94.0 |
| C-H | CC(=O)O[C]1C=CC=CC=C1 + hydrogen atom ([H]) | 75.3 |
| C-O | CC([O])=O + [CH]1C=CC=CC=C1 | 63.4 |

## CC1C=CC=CC=C1

| bond | radicals formed | bond dissociation enthalpy (kcal/mol) |
| --- | --- | --- |
| C-H | CC1[C]=CC=CC=C1 + hydrogen atom ([H]) | 109.4 |
| C-H | CC1C=C[C]=CC=C1 + hydrogen atom ([H]) | 108.1 |
| C-H | CC1C=[C]C=CC=C1 + hydrogen atom ([H]) | 107.3 |
| C-H | [CH2]C1C=CC=CC=C1 + hydrogen atom ([H]) | 102.2 |
| C-H | C[C]1C=CC=CC=C1 + hydrogen atom ([H]) | 73.5 |
| C-C | methyl radical ([CH3]) + [CH]1C=CC=CC=C1 | 64.2 |

## COC1C=CC=CC=C1

| bond | radicals formed | bond dissociation enthalpy (kcal/mol) |
| --- | --- | --- |
| C-H | COC1[C]=CC=CC=C1 + hydrogen atom ([H]) | 111.2 |
| C-H | COC1C=C[C]=CC=C1 + hydrogen atom ([H]) | 108.1 |
| C-H | COC1C=[C]C=CC=C1 + hydrogen atom ([H]) | 107.8 |
| C-H | [CH2]OC1C=CC=CC=C1 + hydrogen atom ([H]) | 95.9 |
| C-O | methyl radical ([CH3]) + [O]C1C=CC=CC=C1 | 84.7 |
| C-H | CO[C]1C=CC=CC=C1 + hydrogen atom ([H]) | 69.6 |
| C-O | methoxy radical (C[O]) + [CH]1C=CC=CC=C1 | 60.8 |